**Bonds broken and formed (computed, isolated molecules, 298.15 K, bond dissociation enthalpies in kJ/mol, ±1.9 kJ/mol)**

NCC(=O)CS + water, O → hydroxylamine, NO + CC(=O)CS; broken N-C in NCC(=O)CS 336.8, O-H in water, O 496.4; formed N-O in hydroxylamine, NO 265.9, C-H in CC(=O)CS 402.5; ΔH 833.2 - 668.4 = 164.8 kJ/mol

CSCCC(C)C + hydrogen peroxide, OO → 2-propanol, CC(C)O + CSCCO; broken C-C in CSCCC(C)C 362.0, O-O in hydrogen peroxide, OO 209.5; formed C-O in 2-propanol, CC(C)O 398.9, C-O in CSCCO 397.3; ΔH 571.5 - 796.2 = -224.7 kJ/mol